**Computed electron affinities of radicals (gas phase, 298.15 K, ±1.9 kJ/mol)**

radical: anion; electron affinity (kJ/mol)
- [CH2]S(=O)[SiH2]CCC(=O)O: [CH2-]S(=O)[SiH2]CCC(=O)O; 200.5
- CS[SiH2]C[N]C(C)=O: CS[SiH2]C[N-]C(C)=O; 266.4
- C[SiH2]C([O])=O: C[SiH2]C(=O)[O-]; 277.4